## Enthalpies of homolysis of NCC=C=O (computed, gas phase, 298.15 K, machine-learned potential, ±0.4 kcal/mol)

bond: radicals formed | enthalpy of homolysis (kcal/mol)
C-N: amino radical ([NH2]) + [CH2]C=C=O | 74.7
C-C: [CH2]N + [CH]=C=O | 85.3
C-H: N[CH]C=C=O + hydrogen atom ([H]) | 86.9
N-H: [NH]CC=C=O + hydrogen atom ([H]) | 101.0
C-H: NC[C]=C=O + hydrogen atom ([H]) | 101.4